Calculated bond strengths (isolated molecules, 298.15 K, from a machine-learned potential, ±2 kJ/mol)

CCc1cccc(NC(=O)COC(C)=O)c1

bond	radicals formed	bond dissociation enthalpy (kJ/mol)
C-C	[CH3] (methyl radical) + [CH2]c1cccc(NC(=O)COC(C)=O)c1	325.4
C-O	[CH2]C(=O)Nc1cccc(CC)c1 + CC([O])=O	351.3
C-N	CCc1cccc([NH])c1 + CC(=O)OC[C]=O	355.6
C-C	CCc1cccc(N[C]=O)c1 + [CH2]OC(C)=O	359.5
C-H	C[CH]c1cccc(NC(=O)COC(C)=O)c1 + [H] (hydrogen atom)	367.7
C-H	CCc1cccc(NC(=O)[CH]OC(C)=O)c1 + [H] (hydrogen atom)	386.6
C-C	CCc1cccc(NC(=O)CO[C]=O)c1 + [CH3] (methyl radical)	397.7
N-H	CCc1cccc([N]C(=O)COC(C)=O)c1 + [H] (hydrogen atom)	399.7
C-O	CCc1cccc(NC(=O)C[O])c1 + C[C]=O (acetyl radical)	408.4
C-H	[CH2]C(=O)OCC(=O)Nc1cccc(CC)c1 + [H] (hydrogen atom)	412.4
C-H	[CH2]Cc1cccc(NC(=O)COC(C)=O)c1 + [H] (hydrogen atom)	426.0
C-C	[CH2]C (ethyl radical) + CC(=O)OCC(=O)Nc1c[c]ccc1	428.0
C-N	CCc1c[c]ccc1 + CC(=O)OCC([NH])=O	466.6
C-H	CCc1c[c]cc(NC(=O)COC(C)=O)c1 + [H] (hydrogen atom)	471.2
C-H	CCc1[c]c(NC(=O)COC(C)=O)ccc1 + [H] (hydrogen atom)	473.6
C-H	CCc1[c]ccc(NC(=O)COC(C)=O)c1 + [H] (hydrogen atom)	473.8
C-H	CCc1cc[c]c(NC(=O)COC(C)=O)c1 + [H] (hydrogen atom)	473.9

CCc1cccc(NC(=O)COC)c1

bond	radicals formed	bond dissociation enthalpy (kJ/mol)
C-C	[CH3] (methyl radical) + [CH2]c1cccc(NC(=O)COC)c1	325.3
C-O	[CH2]C(=O)Nc1cccc(CC)c1 + C[O] (methoxy radical)	347.3
C-O	CCc1cccc(NC(=O)C[O])c1 + [CH3] (methyl radical)	350.1
C-C	CCc1cccc(N[C]=O)c1 + [CH2]OC	357.0
C-N	CCc1cccc([NH])c1 + COC[C]=O	361.5
C-H	C[CH]c1cccc(NC(=O)COC)c1 + [H] (hydrogen atom)	365.5
C-H	CCc1cccc(NC(=O)[CH]OC)c1 + [H] (hydrogen atom)	372.2
C-H	[CH2]OCC(=O)Nc1cccc(CC)c1 + [H] (hydrogen atom)	406.9
N-H	CCc1cccc([N]C(=O)COC)c1 + [H] (hydrogen atom)	417.2
C-H	[CH2]Cc1cccc(NC(=O)COC)c1 + [H] (hydrogen atom)	426.2
C-C	[CH2]C (ethyl radical) + COCC(=O)Nc1c[c]ccc1	428.0
C-H	CCc1c[c]cc(NC(=O)COC)c1 + [H] (hydrogen atom)	471.2
C-H	CCc1[c]c(NC(=O)COC)ccc1 + [H] (hydrogen atom)	473.8
C-H	CCc1[c]ccc(NC(=O)COC)c1 + [H] (hydrogen atom)	473.9
C-H	CCc1cc[c]c(NC(=O)COC)c1 + [H] (hydrogen atom)	474.7
C-N	CCc1c[c]ccc1 + COCC([NH])=O	477.3

CCc1cccc(NC(=O)CS(C)(=O)=O)c1

bond	radicals formed	bond dissociation enthalpy (kJ/mol)
C-S	[CH2]C(=O)Nc1cccc(CC)c1 + C[S](=O)=O	288.9
C-S	CCc1cccc(NC(=O)C[S](=O)=O)c1 + [CH3] (methyl radical)	312.2
C-C	[CH3] (methyl radical) + [CH2]c1cccc(NC(=O)CS(C)(=O)=O)c1	325.7
C-H	C[CH]c1cccc(NC(=O)CS(C)(=O)=O)c1 + [H] (hydrogen atom)	365.6
C-N	CCc1cccc([NH])c1 + CS(=O)(=O)C[C]=O	371.8
C-C	CCc1cccc(N[C]=O)c1 + [CH2]S(C)(=O)=O	381.5
C-H	CCc1cccc(NC(=O)[CH]S(C)(=O)=O)c1 + [H] (hydrogen atom)	415.7
N-H	CCc1cccc([N]C(=O)CS(C)(=O)=O)c1 + [H] (hydrogen atom)	417.5
C-H	[CH2]Cc1cccc(NC(=O)CS(C)(=O)=O)c1 + [H] (hydrogen atom)	426.4
C-C	[CH2]C (ethyl radical) + CS(=O)(=O)CC(=O)Nc1c[c]ccc1	429.0
C-H	[CH2]S(=O)(=O)CC(=O)Nc1cccc(CC)c1 + [H] (hydrogen atom)	439.4
C-H	CCc1c[c]cc(NC(=O)CS(C)(=O)=O)c1 + [H] (hydrogen atom)	472.1
C-H	CCc1[c]c(NC(=O)CS(C)(=O)=O)ccc1 + [H] (hydrogen atom)	473.6
C-H	CCc1[c]ccc(NC(=O)CS(C)(=O)=O)c1 + [H] (hydrogen atom)	474.3
C-N	CCc1c[c]ccc1 + CS(=O)(=O)CC([NH])=O	474.4
C-H	CCc1cc[c]c(NC(=O)CS(C)(=O)=O)c1 + [H] (hydrogen atom)	476.8

CCc1cccc(NC(=O)CS)c1

bond	radicals formed	bond dissociation enthalpy (kJ/mol)
C-S	[CH2]C(=O)Nc1cccc(CC)c1 + [SH] (sulfanyl radical)	298.7
C-C	[CH3] (methyl radical) + [CH2]c1cccc(NC(=O)CS)c1	325.5
C-C	CCc1cccc(N[C]=O)c1 + [CH2]S	341.6
C-N	CCc1cccc([NH])c1 + O=[C]CS	356.1
C-H	CCc1cccc(NC(=O)[CH]S)c1 + [H] (hydrogen atom)	358.2
S-H	CCc1cccc(NC(=O)C[S])c1 + [H] (hydrogen atom)	363.9
C-H	C[CH]c1cccc(NC(=O)CS)c1 + [H] (hydrogen atom)	366.8
N-H	CCc1cccc([N]C(=O)CS)c1 + [H] (hydrogen atom)	412.8
C-H	[CH2]Cc1cccc(NC(=O)CS)c1 + [H] (hydrogen atom)	426.3
C-C	[CH2]C (ethyl radical) + O=C(CS)Nc1c[c]ccc1	428.4
C-N	CCc1c[c]ccc1 + [NH]C(=O)CS	469.0
C-H	CCc1c[c]cc(NC(=O)CS)c1 + [H] (hydrogen atom)	471.5
C-H	CCc1[c]c(NC(=O)CS)ccc1 + [H] (hydrogen atom)	474.0
C-H	CCc1[c]ccc(NC(=O)CS)c1 + [H] (hydrogen atom)	474.1
C-H	CCc1cc[c]c(NC(=O)CS)c1 + [H] (hydrogen atom)	474.9

CCc1cccc(NC(=O)CSC)c1

bond	radicals formed	bond dissociation enthalpy (kJ/mol)
C-S	[CH2]C(=O)Nc1cccc(CC)c1 + C[S]	297.0
C-S	CCc1cccc(NC(=O)C[S])c1 + [CH3] (methyl radical)	313.0
C-C	[CH3] (methyl radical) + [CH2]c1cccc(NC(=O)CSC)c1	325.5
C-C	CCc1cccc(N[C]=O)c1 + [CH2]SC	340.9
C-N	CCc1cccc([NH])c1 + CSC[C]=O	358.9
C-H	C[CH]c1cccc(NC(=O)CSC)c1 + [H] (hydrogen atom)	365.4
C-H	CCc1cccc(NC(=O)[CH]SC)c1 + [H] (hydrogen atom)	374.5
C-H	[CH2]SCC(=O)Nc1cccc(CC)c1 + [H] (hydrogen atom)	397.8
N-H	CCc1cccc([N]C(=O)CSC)c1 + [H] (hydrogen atom)	414.3
C-H	[CH2]Cc1cccc(NC(=O)CSC)c1 + [H] (hydrogen atom)	426.3
C-C	[CH2]C (ethyl radical) + CSCC(=O)Nc1c[c]ccc1	428.3
C-N	CCc1c[c]ccc1 + CSCC([NH])=O	469.2
C-H	CCc1c[c]cc(NC(=O)CSC)c1 + [H] (hydrogen atom)	471.4
C-H	CCc1[c]c(NC(=O)CSC)ccc1 + [H] (hydrogen atom)	474.0
C-H	CCc1[c]ccc(NC(=O)CSC)c1 + [H] (hydrogen atom)	474.1
C-H	CCc1cc[c]c(NC(=O)CSC)c1 + [H] (hydrogen atom)	474.9

CCc1cccc(NC(=O)C[N+](=O)[O-])c1

bond	radicals formed	bond dissociation enthalpy (kJ/mol)
C-N	[CH2]C(=O)Nc1cccc(CC)c1 + O=[N+][O-]	228.7
C-C	[CH3] (methyl radical) + [CH2]c1cccc(NC(=O)C[N+](=O)[O-])c1	325.9
C-C	CCc1cccc(N[C]=O)c1 + [CH2][N+](=O)[O-]	355.5
C-N	CCc1cccc([NH])c1 + O=[C]C[N+](=O)[O-]	363.3
C-H	C[CH]c1cccc(NC(=O)C[N+](=O)[O-])c1 + [H] (hydrogen atom)	366.7
C-H	CCc1cccc(NC(=O)[CH][N+](=O)[O-])c1 + [H] (hydrogen atom)	398.1
N-H	CCc1cccc([N]C(=O)C[N+](=O)[O-])c1 + [H] (hydrogen atom)	408.3
C-H	[CH2]Cc1cccc(NC(=O)C[N+](=O)[O-])c1 + [H] (hydrogen atom)	427.7
C-C	[CH2]C (ethyl radical) + O=C(C[N+](=O)[O-])Nc1c[c]ccc1	429.5
C-H	CCc1c[c]cc(NC(=O)C[N+](=O)[O-])c1 + [H] (hydrogen atom)	472.4
C-N	CCc1c[c]ccc1 + [NH]C(=O)C[N+](=O)[O-]	473.6
C-H	CCc1[c]c(NC(=O)C[N+](=O)[O-])ccc1 + [H] (hydrogen atom)	474.0
C-H	CCc1[c]ccc(NC(=O)C[N+](=O)[O-])c1 + [H] (hydrogen atom)	474.4
C-H	CCc1cc[c]c(NC(=O)C[N+](=O)[O-])c1 + [H] (hydrogen atom)	476.1